Calculated tautomeric equilibria (gas phase, 298.15 K, ±0.018 eV)

tautomer A,tautomer B,ΔH (A to B) (eV),ΔG (A to B) (eV)
C=CNN=c1[nH]nn[nH]1,C=CNNc1nn[nH]n1,-0.360,-0.337
C=CNNc1nnn[nH]1,C=CNNc1nn[nH]n1,0.051,0.052
C=CN=NC1=NNNN1,C=CNNc1nn[nH]n1,-1.738,-1.730
C=CNN=c1nn[nH][nH]1,C=CNNc1nn[nH]n1,-1.142,-1.115